A relaxed molecule, calculated positions (Å). Atoms in the order of the SMILES, hydrogens last

C=CC/C=N/C(=O)Cc1ccc(C)cc1

atom,x (Å),y (Å),z (Å)
C1,-0.349,-0.330,-2.317
C2,0.735,-0.154,-3.072
C3,2.035,0.433,-2.595
C4,1.915,1.105,-1.270
N5,2.557,0.704,-0.249
C6,2.388,1.431,0.947
O7,2.718,2.588,1.063
C8,1.808,0.605,2.076
C9,0.433,0.099,1.717
C10,-0.638,0.990,1.636
C11,-1.903,0.546,1.271
C12,-2.135,-0.799,0.977
C13,-3.501,-1.266,0.558
C14,-1.065,-1.684,1.062
C15,0.205,-1.241,1.423
H16,-1.244,-0.769,-2.733
H17,-0.377,-0.059,-1.269
H18,0.711,-0.458,-4.111
H19,2.374,1.175,-3.324
H20,2.805,-0.337,-2.535
H21,1.235,1.959,-1.207
H22,2.476,-0.236,2.262
H23,1.781,1.239,2.958
H24,-0.479,2.037,1.864
H25,-2.721,1.253,1.218
H26,-3.580,-2.350,0.620
H27,-3.712,-0.973,-0.472
H28,-4.276,-0.831,1.187
H29,-1.220,-2.731,0.839
H30,1.026,-1.944,1.469

Bonds of each atom but hydrogen, with their lengths:
C1: C2 1.333, H16 1.080, H17 1.083
C2: C1 1.333, C3 1.504, H18 1.083
C3: C2 1.504, C4 1.491, H19 1.094, H20 1.091
C4: C3 1.491, N5 1.271, H21 1.093
N5: C4 1.271, C6 1.410
C6: N5 1.410, O7 1.209, C8 1.514
O7: C6 1.209
C8: C6 1.514, C9 1.508, H22 1.090, H23 1.087
C9: C8 1.508, C10 1.396, C15 1.391
C10: C9 1.396, C11 1.389, H24 1.083
C11: C10 1.389, C12 1.396, H25 1.082
C12: C11 1.396, C13 1.503, C14 1.391
C13: C12 1.503, H26 1.089, H27 1.091, H28 1.089
C14: C12 1.391, C15 1.393, H29 1.082
C15: C9 1.391, C14 1.393, H30 1.082

Double bonds: C1=C2, C4=N5, C6=O7
Aromatic bonds: C9:C10, C9:C15, C10:C11, C11:C12, C12:C14, C14:C15

C4=N5 E: C3 and C6 on opposite sides